A molecule relaxed and distorted, calculated positions (Å). Atoms in the order of the SMILES, hydrogens last

**C=C[C@@H](N/C=C\P(C)C)C(=C)C**

21.3 kJ/mol higher:
30
positions
C -0.897 1.862 -1.733
C -1.201 2.298 -0.512
C -0.882 1.569 0.767
N -0.284 0.259 0.577
C -1.069 -0.791 0.158
C -0.660 -1.873 -0.532
P 1.024 -2.050 -1.147
C 1.563 -3.561 -0.188
C 0.675 -2.774 -2.799
C 0.000 2.366 1.710
C 0.731 3.401 1.293
C 0.014 1.882 3.128
H -0.385 0.923 -1.889
H -1.164 2.436 -2.608
H -1.723 3.240 -0.392
H -1.830 1.394 1.291
H 0.646 0.275 0.178
H -2.103 -0.708 0.477
H -1.389 -2.656 -0.715
H 1.682 -3.361 0.786
H 0.819 -4.377 -0.385
H 2.510 -3.913 -0.673
H 0.235 -2.015 -3.443
H 1.605 -3.113 -3.254
H -0.012 -3.619 -2.725
H 1.372 3.936 1.979
H 0.711 3.732 0.264
H 0.730 2.442 3.728
H 0.271 0.825 3.166
H -0.975 1.992 3.578

Relaxed:
30
positions
C -0.897 1.862 -1.733
C -1.201 2.298 -0.512
C -0.882 1.569 0.767
N -0.284 0.259 0.577
C -1.069 -0.791 0.158
C -0.660 -1.873 -0.532
P 1.024 -2.050 -1.147
C 1.553 -3.578 -0.273
C 0.675 -2.774 -2.799
C 0.000 2.366 1.710
C 0.731 3.401 1.293
C 0.014 1.882 3.128
H -0.385 0.923 -1.889
H -1.164 2.436 -2.608
H -1.723 3.240 -0.392
H -1.830 1.394 1.291
H 0.646 0.275 0.178
H -2.103 -0.708 0.477
H -1.389 -2.656 -0.715
H 1.682 -3.361 0.786
H 0.819 -4.377 -0.385
H 2.510 -3.913 -0.673
H 0.235 -2.015 -3.443
H 1.605 -3.113 -3.254
H -0.012 -3.619 -2.725
H 1.372 3.936 1.979
H 0.711 3.732 0.264
H 0.730 2.442 3.728
H 0.271 0.825 3.166
H -0.975 1.992 3.578